# Computed geometry and vibrations (gas phase, Å, at the energy minimum)

## COc1ccc([C@@H](O)/C=C\B(O)O)cc1, C10H13BO4

28
COc1ccc([C@@H](O)/C=C\B(O)O)cc1 C10H13BO4
C -4.0026 2.0956 1.2118
O -3.7099 0.7149 1.2870
C -2.4197 0.3472 1.0619
C -2.1593 -1.0234 1.1312
C -0.8762 -1.4966 0.9241
C 0.1747 -0.6161 0.6484
C 1.5736 -1.1339 0.3983
O 1.9029 -2.2085 1.2782
C 1.6743 -1.7049 -0.9848
C 2.2267 -1.1245 -2.0600
B 2.9331 0.2595 -2.1578
O 3.6153 0.6323 -3.2858
O 2.9001 1.1673 -1.1378
C -0.0960 0.7432 0.5798
C -1.3854 1.2353 0.7835
H -5.0655 2.1876 1.4078
H -3.4443 2.6595 1.9612
H -3.7795 2.4929 0.2201
H -2.9777 -1.6944 1.3500
H -0.6778 -2.5580 0.9862
H 2.2796 -0.3129 0.5145
H 1.7426 -1.9049 2.1747
H 1.2211 -2.6880 -1.0733
H 2.1760 -1.7092 -2.9755
H 3.6212 -0.0417 -3.9644
H 3.4049 1.9513 -1.3672
H 0.7087 1.4318 0.3574
H -1.5610 2.2984 0.7304

Harmonic vibrations (cm^-1): 24, 32, 50, 68, 105, 143, 168, 171, 238, 260, 282, 287, 305, 344, 401, 421, 428, 452, 484, 518, 543, 574, 593, 641, 651, 667, 739, 754, 786, 807, 829, 850, 873, 958, 985, 1015, 1023, 1027, 1032, 1048, 1070, 1083, 1126, 1183, 1193, 1203, 1213, 1225, 1279, 1294, 1316, 1318, 1336, 1380, 1384, 1424, 1457, 1462, 1480, 1506, 1518, 1552, 1630, 1662, 1682, 3021, 3089, 3092, 3110, 3144, 3157, 3184, 3187, 3205, 3218, 3830, 3845, 3897
Zero-point energy: 589.3 kJ/mol
Entropy at 298.15 K (vibrations below 60 cm^-1 counted as 60): 512.6 J/(mol K)
Rotational constants (GHz): 1.034, 0.293, 0.250

## COc1ccc([C@@H](O)/C=C/C(C)(C)C)cc1, C14H20O2

36
COc1ccc([C@@H](O)/C=C/C(C)(C)C)cc1 C14H20O2
C 2.6790 5.3730 0.3009
O 2.3611 4.4587 -0.7286
C 2.1274 3.1710 -0.3537
C 1.8114 2.2864 -1.3875
C 1.5649 0.9558 -1.1044
C 1.6267 0.4744 0.2057
C 1.3086 -0.9737 0.4817
O 1.9028 -1.3273 1.7283
C -0.1732 -1.2065 0.5234
C -0.8009 -2.0621 -0.2843
C -2.2765 -2.3592 -0.3279
C -3.0557 -1.5850 0.7277
C -2.4716 -3.8621 -0.1073
C -2.7980 -1.9881 -1.7197
C 1.9399 1.3608 1.2245
C 2.1908 2.7078 0.9553
H 3.5909 5.0789 0.8236
H 1.8624 5.4570 1.0200
H 2.8336 6.3305 -0.1852
H 1.7725 2.6638 -2.3992
H 1.3206 0.2768 -1.9122
H 1.7370 -1.5830 -0.3218
H 1.5649 -2.1935 1.9659
H -0.7121 -0.6267 1.2648
H -0.2045 -2.6104 -1.0122
H -2.7081 -1.8256 1.7326
H -4.1137 -1.8415 0.6666
H -2.9604 -0.5091 0.5803
H -1.9251 -4.4392 -0.8545
H -2.1156 -4.1586 0.8794
H -3.5281 -4.1225 -0.1845
H -3.8555 -2.2411 -1.8084
H -2.2545 -2.5284 -2.4961
H -2.6824 -0.9200 -1.9034
H 2.0040 0.9984 2.2397
H 2.4378 3.3703 1.7704

Harmonic vibrations (cm^-1): 12, 24, 35, 80, 113, 124, 145, 179, 209, 236, 256, 282, 294, 298, 304, 313, 325, 342, 347, 402, 407, 423, 446, 493, 509, 556, 566, 599, 644, 734, 754, 792, 828, 841, 843, 881, 947, 949, 957, 962, 963, 977, 1002, 1031, 1040, 1051, 1070, 1085, 1125, 1128, 1183, 1190, 1207, 1215, 1215, 1243, 1246, 1285, 1287, 1312, 1327, 1335, 1354, 1372, 1397, 1402, 1414, 1428, 1450, 1480, 1486, 1491, 1494, 1506, 1510, 1510, 1518, 1526, 1556, 1632, 1665, 1710, 3002, 3021, 3024, 3026, 3032, 3088, 3100, 3102, 3105, 3107, 3108, 3111, 3112, 3156, 3161, 3168, 3204, 3206, 3221, 3835
Zero-point energy: 818.0 kJ/mol
Entropy at 298.15 K (vibrations below 60 cm^-1 counted as 60): 545.8 J/(mol K)
Rotational constants (GHz): 1.074, 0.210, 0.194

## COc1ccc([C@@H](O)/C=C\CCO)cc1, C12H16O3

31
COc1ccc([C@@H](O)/C=C\CCO)cc1 C12H16O3
C -1.7868 -5.3506 0.5083
O -0.7324 -4.7378 -0.2040
C -0.6570 -3.3791 -0.1382
C 0.4061 -2.7977 -0.8333
C 0.5674 -1.4250 -0.8226
C -0.3197 -0.5997 -0.1246
C -0.0955 0.8909 -0.1188
O -1.1649 1.5173 0.5726
C 1.2164 1.2424 0.5358
C 1.9838 2.2861 0.2105
C 1.6977 3.3034 -0.8534
C 1.0778 4.5649 -0.2779
O -0.2349 4.2414 0.1780
C -1.3720 -1.1863 0.5588
C -1.5487 -2.5724 0.5576
H -1.6779 -6.4176 0.3457
H -1.7189 -5.1361 1.5761
H -2.7593 -5.0239 0.1358
H 1.0898 -3.4410 -1.3682
H 1.3984 -0.9837 -1.3591
H -0.0856 1.2326 -1.1596
H -0.9627 2.4618 0.5682
H 1.5072 0.6162 1.3713
H 2.8752 2.4654 0.8027
H 1.0215 2.9129 -1.6133
H 2.6241 3.5852 -1.3564
H 1.6838 4.9389 0.5511
H 1.0230 5.3372 -1.0480
H -0.6113 5.0091 0.6101
H -2.0651 -0.5573 1.0960
H -2.3796 -2.9973 1.0987

Harmonic vibrations (cm^-1): 19, 29, 57, 79, 103, 129, 154, 196, 202, 230, 248, 278, 303, 337, 358, 412, 428, 444, 502, 513, 539, 566, 586, 614, 644, 726, 766, 794, 828, 834, 863, 875, 915, 957, 979, 1000, 1011, 1025, 1033, 1080, 1089, 1099, 1127, 1134, 1183, 1191, 1200, 1213, 1231, 1252, 1268, 1277, 1288, 1314, 1326, 1334, 1356, 1364, 1431, 1445, 1447, 1473, 1480, 1487, 1505, 1518, 1526, 1557, 1632, 1668, 1703, 3002, 3019, 3021, 3051, 3068, 3088, 3105, 3139, 3155, 3167, 3168, 3205, 3212, 3226, 3727, 3862
Zero-point energy: 687.8 kJ/mol
Entropy at 298.15 K (vibrations below 60 cm^-1 counted as 60): 515.1 J/(mol K)
Rotational constants (GHz): 2.017, 0.227, 0.211

## COc1ccc([C@@H](O)/C=C/CN)cc1, C11H15NO2

29
COc1ccc([C@@H](O)/C=C/CN)cc1 C11H15NO2
C 3.8981 -2.5925 -2.1059
O 2.4954 -2.4984 -2.2510
C 1.8172 -1.8688 -1.2529
C 2.4110 -1.3028 -0.1313
C 1.6144 -0.6814 0.8335
C 0.2373 -0.6212 0.6919
C -0.6410 0.0747 1.7026
O 0.1190 0.2736 2.8909
C -1.1422 1.3857 1.1728
C -2.4355 1.6875 1.0545
C -2.9507 2.9810 0.5097
N -3.8016 2.7152 -0.6513
C -0.3457 -1.1963 -0.4412
C 0.4292 -1.8140 -1.4046
H 4.1649 -3.1494 -1.2060
H 4.3597 -1.6041 -2.0689
H 4.2550 -3.1254 -2.9808
H 3.4798 -1.3372 0.0125
H 2.0748 -0.2501 1.7097
H -1.5038 -0.5664 1.9159
H -0.4008 0.8369 3.4678
H -0.3780 2.1016 0.8845
H -3.1869 0.9527 1.3276
H -3.5721 3.4694 1.2625
H -2.1053 3.6456 0.3013
H -4.2131 3.5732 -0.9924
H -3.2436 2.3345 -1.4043
H -1.4207 -1.1583 -0.5670
H -0.0149 -2.2653 -2.2801

Harmonic vibrations (cm^-1): 18, 29, 65, 93, 124, 125, 178, 188, 241, 270, 281, 308, 310, 338, 352, 410, 423, 476, 496, 551, 554, 596, 643, 732, 766, 823, 828, 839, 850, 885, 934, 959, 979, 1000, 1027, 1033, 1070, 1085, 1124, 1131, 1151, 1176, 1183, 1191, 1211, 1214, 1233, 1258, 1286, 1308, 1325, 1335, 1354, 1374, 1413, 1427, 1449, 1480, 1506, 1512, 1518, 1556, 1632, 1657, 1666, 1718, 2997, 3003, 3021, 3061, 3088, 3142, 3146, 3156, 3168, 3204, 3208, 3222, 3503, 3592, 3840
Zero-point energy: 643.7 kJ/mol
Entropy at 298.15 K (vibrations below 60 cm^-1 counted as 60): 500.5 J/(mol K)
Rotational constants (GHz): 1.295, 0.293, 0.254

## COc1ccc([C@@H](O)/C=C\Cl)cc1, C10H11ClO2

24
COc1ccc([C@@H](O)/C=C\Cl)cc1 C10H11ClO2
C -3.8378 -1.0194 -1.2570
O -3.2553 0.1927 -0.8198
C -1.9127 0.1888 -0.6105
C -1.0879 -0.9132 -0.8099
C 0.2800 -0.7974 -0.5611
C 0.8333 0.3942 -0.1157
C 2.3095 0.4869 0.1952
O 2.8702 1.7254 -0.2264
C 2.5456 0.4149 1.6719
C 2.8590 -0.6751 2.3623
Cl 3.0713 -2.2341 1.6424
C -0.0088 1.4941 0.0783
C -1.3654 1.3967 -0.1690
H -3.4393 -1.3212 -2.2269
H -4.9010 -0.8250 -1.3470
H -3.6739 -1.8194 -0.5332
H -1.4852 -1.8542 -1.1572
H 0.9186 -1.6581 -0.7132
H 2.8209 -0.3490 -0.2883
H 2.6548 1.8403 -1.1548
H 2.4219 1.3412 2.2190
H 2.9958 -0.6813 3.4310
H 0.4112 2.4316 0.4167
H -2.0248 2.2408 -0.0270

Harmonic vibrations (cm^-1): 21, 34, 69, 107, 153, 167, 191, 243, 268, 291, 320, 372, 416, 433, 474, 483, 552, 578, 625, 647, 712, 739, 765, 795, 826, 851, 867, 942, 951, 984, 1029, 1044, 1077, 1082, 1127, 1183, 1192, 1195, 1213, 1225, 1274, 1287, 1316, 1337, 1337, 1380, 1416, 1456, 1480, 1507, 1518, 1552, 1630, 1662, 1682, 3022, 3043, 3091, 3160, 3178, 3178, 3187, 3206, 3220, 3233, 3831
Zero-point energy: 499.0 kJ/mol
Entropy at 298.15 K (vibrations below 60 cm^-1 counted as 60): 471.1 J/(mol K)
Rotational constants (GHz): 1.241, 0.354, 0.298

## COc1ccc([C@@H](O)/C=C/N)cc1, C10H13NO2

26
COc1ccc([C@@H](O)/C=C/N)cc1 C10H13NO2
C -3.1610 -3.4985 -0.0397
O -1.9368 -3.2059 -0.6811
C -1.4292 -1.9565 -0.4897
C -0.2143 -1.6922 -1.1275
C 0.3810 -0.4530 -0.9890
C -0.2132 0.5525 -0.2199
C 0.4830 1.8873 -0.0875
O -0.3919 2.7743 0.6088
C 1.7992 1.7654 0.6115
C 2.9324 2.2392 0.0814
N 4.1791 2.2586 0.6966
C -1.4195 0.2810 0.4048
C -2.0331 -0.9686 0.2772
H -3.9582 -2.8401 -0.3895
H -3.3991 -4.5245 -0.3000
H -3.0702 -3.4097 1.0443
H 0.2407 -2.4725 -1.7206
H 1.3272 -0.2597 -1.4791
H 0.6660 2.2794 -1.0958
H 0.1406 3.5223 0.8860
H 1.7955 1.2870 1.5854
H 2.9118 2.7101 -0.8946
H 4.9603 2.1927 0.0676
H 4.2738 1.6281 1.4756
H -1.8921 1.0500 0.9965
H -2.9718 -1.1466 0.7783

Harmonic vibrations (cm^-1): 20, 51, 75, 114, 181, 182, 205, 252, 269, 302, 310, 346, 363, 382, 422, 460, 501, 532, 559, 593, 632, 644, 729, 778, 828, 832, 839, 867, 958, 968, 979, 1031, 1042, 1065, 1085, 1127, 1148, 1183, 1190, 1207, 1213, 1215, 1245, 1285, 1316, 1329, 1334, 1356, 1384, 1426, 1446, 1479, 1506, 1518, 1555, 1632, 1657, 1666, 1728, 2984, 3020, 3087, 3151, 3155, 3166, 3171, 3204, 3210, 3225, 3569, 3676, 3842
Zero-point energy: 568.2 kJ/mol
Entropy at 298.15 K (vibrations below 60 cm^-1 counted as 60): 470.8 J/(mol K)
Rotational constants (GHz): 1.918, 0.346, 0.308